Calculated enthalpies of isomers of C9H12ClF3O (gas phase, 298.15 K, ±3 kJ/mol)

isomer                                   ΔH relative to the lowest isomer listed (kJ/mol)
C=C[C@@H](CCl)C[C@@H](C=C)OC(F)(F)F      147.0
FC(F)(F)O[C@@]12CCC[C@@H]1[C@@H](Cl)CC2  0.0